# Acidities of NCCC(O)(O)CC(=O)O, calculated (gas phase, 298.15 K, ±0.5 kcal/mol)

| ion formed | atom | deprotonation enthalpy (kcal/mol) |
| --- | --- | --- |
| NCCC(O)(O)CC(=O)[O-] | O | 331.3 |
| NCCC([O-])(O)CC(=O)O | O | 351.9 |
| NCCC(O)(O)[CH-]C(=O)O | C | 354.6 |